Computed conformers (gas phase, atoms numbered as in the SMILES, hydrogens last, from a machine-learned potential, ±0.004 eV):

N[C@@H]1O[C@@H]1CC(=O)O

conformer: shape, relative energy (eV)
- 1: H9-N1-C2-O3 -84°; O3-C4-C5-C6 90°; C4-C5-C6-O7 21°; C5-C6-O8-H15 -178°, 0.000
- 2: H9-N1-C2-O3 -86°; O3-C4-C5-C6 -167°; C4-C5-C6-O7 -13°; C5-C6-O8-H15 179°, 0.001
- 3: H9-N1-C2-O3 7°; O3-C4-C5-C6 -149°; C4-C5-C6-O7 -116°; C5-C6-O8-H15 -2°; hydrogen bond O8-H···N1 1.91 Å, 0.008
- 4: H9-N1-C2-O3 33°; O3-C4-C5-C6 69°; C4-C5-C6-O7 -132°; C5-C6-O8-H15 -180°, 0.018
- 5: H9-N1-C2-O3 -81°; O3-C4-C5-C6 -152°; C4-C5-C6-O7 132°; C5-C6-O8-H15 180°, 0.019

N[C@@H]1O[C@H]1CC(=O)O

- 1: H9-N1-C2-O3 -80°; O3-C4-C5-C6 -84°; C4-C5-C6-O7 -21°; C5-C6-O8-H15 178°, 0.000
- 2: H9-N1-C2-O3 44°; O3-C4-C5-C6 172°; C4-C5-C6-O7 8°; C5-C6-O8-H15 -179°, 0.008
- 3: H9-N1-C2-O3 -83°; O3-C4-C5-C6 43°; C4-C5-C6-O7 141°; C5-C6-O8-H15 9°; hydrogen bond O8-H···O3 1.79 Å, 0.022
- 4: H9-N1-C2-O3 -81°; O3-C4-C5-C6 -73°; C4-C5-C6-O7 137°; C5-C6-O8-H15 -179°, 0.023
- 5: H9-N1-C2-O3 -80°; O3-C4-C5-C6 164°; C4-C5-C6-O7 -128°; C5-C6-O8-H15 180°, 0.026

N[C@@H]1O[C@@H]1[N+](=O)[O-]

- 1: H8-N1-C2-O3 35°; O3-C4-N5-O6 -23°; hydrogen bond N1-H···O6 2.17 Å, 0.000
- 2: H8-N1-C2-O3 -76°; O3-C4-N5-O6 64°; hydrogen bond N1-H···O7 2.28 Å, 0.192
- 3: H8-N1-C2-O3 -120°; O3-C4-N5-O6 31°, 0.216

N[C@@H]1O[C@H]1[N+](=O)[O-]

- 1: H8-N1-C2-O3 -87°; O3-C4-N5-O6 29°, 0.000
- 2: H8-N1-C2-O3 -174°; O3-C4-N5-O6 26°, 0.096

N[C@@H]1O[C@@H]1c1cccs1

- 1: H10-N1-C2-O3 -78°; O3-C4-C5-C6 -3°, 0.000
- 2: H10-N1-C2-O3 67°; O3-C4-C5-C6 -7°, 0.079

NC[C@@H]1O[C@@H]1C(=O)O

- 1: H9-N1-C2-C3 178°; N1-C2-C3-O4 15°; O4-C5-C6-O7 148°; C5-C6-O8-H15 -10°; hydrogen bond O8-H···N1 1.70 Å, 0.000
- 2: H9-N1-C2-C3 169°; N1-C2-C3-O4 159°; O4-C5-C6-O7 -174°; C5-C6-O8-H15 0°; hydrogen bond O8-H···O4 2.03 Å, 0.065
- 3: H9-N1-C2-C3 68°; N1-C2-C3-O4 -79°; O4-C5-C6-O7 -177°; C5-C6-O8-H15 1°; hydrogen bond O8-H···O4 2.03 Å, 0.074
- 4: H9-N1-C2-C3 76°; N1-C2-C3-O4 159°; O4-C5-C6-O7 -18°; C5-C6-O8-H15 178°, 0.127
- 5: H9-N1-C2-C3 -57°; N1-C2-C3-O4 -11°; O4-C5-C6-O7 -21°; C5-C6-O8-H15 178°; hydrogen bond N1-H···O7 2.28 Å, 0.141